Enthalpies of isomers of C18H27N (computed, gas phase, 298.15 K, ±0.3 kcal/mol):

isomer: enthalpy above the lowest of these (kcal/mol)
CN[C@@H]1CCCC[C@@H]1C[C@@H]1CCc2ccccc2C1: 0.0
CN[C@@H]1CCCC[C@H]1C[C@@H]1CCc2ccccc2C1: 0.3
CN[C@@H]1CCCC[C@H]1C[C@H]1CCc2ccccc2C1: 1.2
CN[C@@H]1CCCC[C@@H]1C[C@H]1CCc2ccccc2C1: 1.5